# Computed deprotonation enthalpies (isolated molecules, 298.15 K, machine-learned potential, ±0.6 kcal/mol)

## COC(=O)C1CCC(Br)CC1

| ion formed | atom | deprotonation enthalpy (kcal/mol) |
| --- | --- | --- |
| COC(=O)[C-]1CCC(Br)CC1 | C | 364.4 |

## COC(=O)C1CCC(C(=O)OC)CC1

| ion formed | atom | deprotonation enthalpy (kcal/mol) |
| --- | --- | --- |
| COC(=O)[C-]1CCC(C(=O)OC)CC1 | C | 368.2 |

## COC(=O)C1CCC(C(C)=O)CC1

| ion formed | atom | deprotonation enthalpy (kcal/mol) |
| --- | --- | --- |
| [CH2-]C(=O)C1CCC(C(=O)OC)CC1 | C | 363.1 |
| COC(=O)C1CC[C-](C(C)=O)CC1 | C | 364.8 |
| COC(=O)[C-]1CCC(C(C)=O)CC1 | C | 366.6 |

## COC(=O)C1CCC(C(F)(F)F)CC1

| ion formed | atom | deprotonation enthalpy (kcal/mol) |
| --- | --- | --- |
| COC(=O)[C-]1CCC(C(F)(F)F)CC1 | C | 364.9 |

## COC(=O)C1CCC(C2CC2)CC1

| ion formed | atom | deprotonation enthalpy (kcal/mol) |
| --- | --- | --- |
| COC(=O)[C-]1CCC(C2CC2)CC1 | C | 370.9 |

## COC(=O)C1CCC(Cl)CC1

| ion formed | atom | deprotonation enthalpy (kcal/mol) |
| --- | --- | --- |
| COC(=O)[C-]1CCC(Cl)CC1 | C | 365.0 |

## COC(=O)C1CCC(F)CC1

| ion formed | atom | deprotonation enthalpy (kcal/mol) |
| --- | --- | --- |
| COC(=O)[C-]1CCC(F)CC1 | C | 366.3 |

## COC(=O)C1CCC(N(C)C)CC1

| ion formed | atom | deprotonation enthalpy (kcal/mol) |
| --- | --- | --- |
| COC(=O)[C-]1CCC(N(C)C)CC1 | C | 369.8 |

## COC(=O)C1CCC(NC(C)=O)CC1

| ion formed | atom | deprotonation enthalpy (kcal/mol) |
| --- | --- | --- |
| COC(=O)C1CCC([N-]C(C)=O)CC1 | N | 356.2 |
| COC(=O)[C-]1CCC(NC(C)=O)CC1 | C | 366.9 |
| [CH2-]C(=O)NC1CCC(C(=O)OC)CC1 | C | 374.4 |

## COC(=O)C1CCC(c2ccccc2)CC1

| ion formed | atom | deprotonation enthalpy (kcal/mol) |
| --- | --- | --- |
| COC(=O)[C-]1CCC(c2ccccc2)CC1 | C | 368.8 |

## COC1CCC(C=O)CC1

| ion formed | atom | deprotonation enthalpy (kcal/mol) |
| --- | --- | --- |
| COC1CC[C-](C=O)CC1 | C | 361.2 |